# Computed conformers of CC(C)(C)C/C=C/c1cccc(S)c1 (isolated molecules, atoms numbered as in the SMILES, hydrogens last, machine-learned potential, ±0.1 kcal/mol)

conformer: shape | energy above the lowest (kcal/mol)
1: C1-C2-C5-C6 -63°; C2-C5-C6-C7 112°; C6-C7-C8-C9 169°; C11-C12-S13-H31 -178° | 0.00
2: C1-C2-C5-C6 56°; C2-C5-C6-C7 110°; C6-C7-C8-C9 -18°; C11-C12-S13-H31 2° | 0.04
3: C1-C2-C5-C6 60°; C2-C5-C6-C7 116°; C6-C7-C8-C9 17°; C11-C12-S13-H31 6° | 0.04
4: C1-C2-C5-C6 56°; C2-C5-C6-C7 110°; C6-C7-C8-C9 160°; C11-C12-S13-H31 -178° | 0.04
5: C1-C2-C5-C6 -61°; C2-C5-C6-C7 114°; C6-C7-C8-C9 14°; C11-C12-S13-H31 -170° | 0.05